Enthalpies of isomers, calculated (isolated molecules, 298.15 K):

C12H15F (±1 kJ/mol)

isomer: relative enthalpy (kJ/mol)
FC[C@@H]1CC[C@H]1Cc1ccccc1: 0
FC[C@@H]1CC[C@@H]1Cc1ccccc1: 9

C9H9BrN2O (±1 kJ/mol)

Nc1ccc([C@@H]2C(=O)N[C@H]2Br)cc1: 0
Nc1ccc([C@@H]2C(=O)N[C@@H]2Br)cc1: 4

C12H12N4O2S2 (±1.3 kJ/mol)

COC(=O)[C@@H]1SC[C@@H]1CSc1ncc2cncnc2n1: 0
COC(=O)[C@@H]1SC[C@H]1CSc1ncc2cncnc2n1: 1

C10H9N5O2 (±1.1 kJ/mol)

CC(=O)Nc1cnc2ccc(/C=N/O)nc2n1: 0
CC(=O)Nc1cnc2ccc(/C=N\O)nc2n1: 5

C5H7F2NO2 (±0.8 kJ/mol)

CC(=O)/C(CC(F)F)=N/O: 0
CC(=O)/C(CC(F)F)=N\O: 19

C10H10O2 (±2 kJ/mol)

CC(=O)c1ccc(C(C)=O)cc1: 0
C=C[C@@H](C(=O)O)c1ccccc1: 21
C=Cc1ccc(C(=O)OC)cc1: 37
Cc1ccc(C(=O)CC=O)cc1: 37
C=Cc1cccc(C(=O)OC)c1: 38
O=C(Oc1ccccc1)C1CC1: 75
O=C=C(CO)Cc1ccccc1: 118
c1coc(CCc2ccco2)c1: 135
C=C/C=C(\C)C(=O)c1ccco1: 178
CC#C/C=C(\O)Cc1ccco1: 253
OCC#CCOc1ccccc1: 256
C=C(/C=C/[C@@H]1CO1)c1ccco1: 295